Reaction thermochemistry, calculated (isolated molecules, 298.15 K, ±0.5 to 1.1 kcal/mol)

| reaction | type | reaction enthalpy (kcal/mol) |
| --- | --- | --- |
| COc1ccc(CC(=O)C(=O)CC(N)=O)cc1 + chlorine, ClCl -> COc1ccc(CC(=O)C(=O)CC(N)=O)c(Cl)c1 + hydrogen chloride, Cl | chlorination of the aromatic ring | -29.8 |
| COc1ccc(CC(=O)C(=O)CC(N)=O)cc1 + methylamine, CN -> CN=C(CC(N)=O)C(=O)Cc1ccc(OC)cc1 + water, O | imine formation with methylamine | -7.5 |
| COc1ccc(CC(=O)C(=O)CC(N)=O)cc1 + chlorine, ClCl -> NC(=O)CC(=O)C(=O)Cc1ccc(OCCl)cc1 + hydrogen chloride, Cl | chlorination of a saturated carbon | -29.8 |
| COc1ccc(CC(=O)C(=O)CC(N)=O)cc1 + nitric acid, O[N+](=O)[O-] -> COc1ccc(CC(=O)C(=O)CC(N)=O)cc1[N+](=O)[O-] + water, O | nitration of the aromatic ring with nitric acid | -26.6 |
| Nc1ccc(COC(=S)CC(F)F)cc1 + chlorine, ClCl -> Nc1ccc(C(Cl)OC(=S)CC(F)F)cc1 + hydrogen chloride, Cl | chlorination of a saturated carbon | -28.2 |
| Nc1ccc(COC(=S)CC(F)F)cc1 + nitric acid, O[N+](=O)[O-] -> Nc1ccc(COC(=S)CC(F)F)c([N+](=O)[O-])c1 + water, O | nitration of the aromatic ring with nitric acid | -28.9 |
| Nc1ccc(COC(=S)CC(F)F)cc1 + methane, C -> CCC(F)F + Nc1ccc(COC=S)cc1 | exchange of groups with methane | 6.6 |
| Nc1ccc(COC(=S)CC(F)F)cc1 + chlorine, ClCl -> Nc1ccc(COC(=S)CC(F)F)cc1Cl + hydrogen chloride, Cl | chlorination of the aromatic ring | -30.1 |
| NCc1nc(C(=O)O)co1 + methylamine, CN -> CNC(=O)c1coc(CN)n1 + water, O | condensation of the acid with methylamine | -10.6 |
| NCc1nc(C(=O)O)co1 + methanol, CO -> COC(=O)c1coc(CN)n1 + water, O | esterification with methanol | -4.5 |
| NCc1nc(C(=O)O)co1 + chlorine, ClCl -> NC(Cl)c1nc(C(=O)O)co1 + hydrogen chloride, Cl | chlorination of a saturated carbon | -30.7 |
| NCc1nc(C(=O)O)co1 + methane, C -> Cc1coc(CN)n1 + formic acid, O=CO | exchange of groups with methane | 6.4 |
| CNc1ccnc2ncnnc12 + chlorine, ClCl -> CNc1cc(Cl)nc2ncnnc12 + hydrogen chloride, Cl | chlorination of the aromatic ring | -31.4 |
| CNc1ccnc2ncnnc12 + chlorine, ClCl -> ClCNc1ccnc2ncnnc12 + hydrogen chloride, Cl | chlorination of a saturated carbon | -29.4 |
| CNc1ccnc2ncnnc12 + nitric acid, O[N+](=O)[O-] -> CNc1ccnc2nc([N+](=O)[O-])nnc12 + water, O | nitration of the aromatic ring with nitric acid | -22.8 |
| CNc1ccnc2ncnnc12 + chlorine, ClCl -> CNc1ccnc2nc(Cl)nnc12 + hydrogen chloride, Cl | chlorination of the aromatic ring | -28.8 |
| CC(=N)c1ccc(Cl)cc1 + hydrogen, [H][H] -> CC(N)c1ccc(Cl)cc1 | hydrogenation of the C=N bond | -19.0 |
| CC(=N)c1ccc(Cl)cc1 + nitric acid, O[N+](=O)[O-] -> CC(=N)c1ccc(Cl)cc1[N+](=O)[O-] + water, O | nitration of the aromatic ring with nitric acid | -23.3 |
| CC(=N)c1ccc(Cl)cc1 + chlorine, ClCl -> N=C(CCl)c1ccc(Cl)cc1 + hydrogen chloride, Cl | chlorination of a saturated carbon | -26.3 |
| CC(=N)c1ccc(Cl)cc1 + nitric acid, O[N+](=O)[O-] -> CC(=N)c1ccc(Cl)c([N+](=O)[O-])c1 + water, O | nitration of the aromatic ring with nitric acid | -23.5 |
| CS(=O)(=O)c1cccc(NC(=O)CC#N)c1 + chlorine, ClCl -> CS(=O)(=O)c1cccc(NC(=O)C(Cl)C#N)c1 + hydrogen chloride, Cl | chlorination of a saturated carbon | -19.7 |
| CS(=O)(=O)c1cccc(NC(=O)CC#N)c1 + nitric acid, O[N+](=O)[O-] -> CS(=O)(=O)c1cccc(NC(=O)CC#N)c1[N+](=O)[O-] + water, O | nitration of the aromatic ring with nitric acid | -21.0 |
| CS(=O)(=O)c1cccc(NC(=O)CC#N)c1 + methane, C -> hydrogen cyanide, C#N + CCC(=O)Nc1cccc(S(C)(=O)=O)c1 | exchange of groups with methane | 7.1 |
| CS(=O)(=O)c1cccc(NC(=O)CC#N)c1 + nitric acid, O[N+](=O)[O-] -> CS(=O)(=O)c1cc(NC(=O)CC#N)ccc1[N+](=O)[O-] + water, O | nitration of the aromatic ring with nitric acid | -22.7 |
| CC1CCCC(Cl)N1 + chlorine, ClCl -> CC1NC(Cl)CCC1Cl + hydrogen chloride, Cl | chlorination of a saturated carbon | -31.0 |
| CC1CCCC(Cl)N1 + chlorine, ClCl -> CC1(Cl)CCCC(Cl)N1 + hydrogen chloride, Cl | chlorination of a saturated carbon | -32.5 |
| CC1CCCC(Cl)N1 + water, O -> CC1CCCC(O)N1 + hydrogen chloride, Cl | exchange of chlorine for hydroxyl | 5.8 |
| CC1CCCC(Cl)N1 -> CC1CCC=CN1 + hydrogen chloride, Cl | loss of hydrogen chloride | 16.7 |
| COc1ccc(-c2ccc(OC(F)(F)F)o2)cc1 + nitric acid, O[N+](=O)[O-] -> COc1ccc(-c2ccc(OC(F)(F)F)o2)c([N+](=O)[O-])c1 + water, O | nitration of the aromatic ring with nitric acid | -24.6 |
| COc1ccc(-c2ccc(OC(F)(F)F)o2)cc1 + nitric acid, O[N+](=O)[O-] -> COc1ccc(-c2cc([N+](=O)[O-])c(OC(F)(F)F)o2)cc1 + water, O | nitration of the aromatic ring with nitric acid | -24.8 |
| COc1ccc(-c2ccc(OC(F)(F)F)o2)cc1 + chlorine, ClCl -> FC(F)(F)Oc1ccc(-c2ccc(OCCl)cc2)o1 + hydrogen chloride, Cl | chlorination of a saturated carbon | -30.0 |
| COc1ccc(-c2ccc(OC(F)(F)F)o2)cc1 + chlorine, ClCl -> COc1ccc(-c2cc(Cl)c(OC(F)(F)F)o2)cc1 + hydrogen chloride, Cl | chlorination of the aromatic ring | -25.9 |
| COC1CCCCC1CN + methane, C -> methylamine, CN + COC1CCCCC1C | exchange of groups with methane | 4.3 |
| COC1CCCCC1CN + chlorine, ClCl -> COC1C(Cl)CCCC1CN + hydrogen chloride, Cl | chlorination of a saturated carbon | -30.7 |
| COC1CCCCC1CN + chlorine, ClCl -> COC1(Cl)CCCCC1CN + hydrogen chloride, Cl | chlorination of a saturated carbon | -35.0 |
| CN(CC(=O)C1CCCNC1)C1(CCO)CCCSC1 + methane, C -> ethanol, CCO + CN(CC(=O)C1CCCNC1)C1(C)CCCSC1 | exchange of groups with methane | 7.3 |
| CN(CC(=O)C1CCCNC1)C1(CCO)CCCSC1 + hydrogen, [H][H] -> CN(CC(O)C1CCCNC1)C1(CCO)CCCSC1 | hydrogenation of the C=O bond | -9.6 |
| CN(CC(=O)C1CCCNC1)C1(CCO)CCCSC1 + hydrogen peroxide, OO -> CN(CC(=O)C1CCCNC1)C1(CCO)CCCS(=O)C1 + water, O | oxidation of the sulfur atom with hydrogen peroxide | -48.5 |